Heats of reaction (calculated, gas phase, 298.15 K, ±0.03 eV)

{"reaction": "OC1CCN(O)CC1 → O=C1CCN(O)CC1 + [H][H] (hydrogen)", "type": "loss of hydrogen from the alcohol", "reaction_enthalpy_ev": 0.675, "delta_g_ev": 0.292}
{"reaction": "OC1CCN(O)CC1 + ClCl (chlorine) → OC1CCN(O)CC1Cl + Cl (hydrogen chloride)", "type": "chlorination of a saturated carbon", "reaction_enthalpy_ev": -1.394, "delta_g_ev": -1.348}
{"reaction": "OC1CCN(O)CC1 → ON1CC=CCC1 + O (water)", "type": "loss of water", "reaction_enthalpy_ev": 0.480, "delta_g_ev": -0.016}
{"reaction": "OC1CCN(O)CC1 + ClCl (chlorine) → ON1CCC(O)(Cl)CC1 + Cl (hydrogen chloride)", "type": "chlorination of a saturated carbon", "reaction_enthalpy_ev": -1.538, "delta_g_ev": -1.498}
{"reaction": "Clc1nc(Cc2ccccc2)c[nH]1 + ClCl (chlorine) → Clc1nc(Cc2ccccc2Cl)c[nH]1 + Cl (hydrogen chloride)", "type": "chlorination of the aromatic ring", "reaction_enthalpy_ev": -1.322, "delta_g_ev": -1.283}
{"reaction": "Clc1nc(Cc2ccccc2)c[nH]1 + ClCl (chlorine) → Clc1ccc(Cc2c[nH]c(Cl)n2)cc1 + Cl (hydrogen chloride)", "type": "chlorination of the aromatic ring", "reaction_enthalpy_ev": -1.288, "delta_g_ev": -1.258}
{"reaction": "Clc1nc(Cc2ccccc2)c[nH]1 + O[N+](=O)[O-] (nitric acid) → O=[N+]([O-])c1cccc(Cc2c[nH]c(Cl)n2)c1 + O (water)", "type": "nitration of the aromatic ring with nitric acid", "reaction_enthalpy_ev": -1.366, "delta_g_ev": -1.289}
{"reaction": "Clc1nc(Cc2ccccc2)c[nH]1 + O[N+](=O)[O-] (nitric acid) → O=[N+]([O-])c1ccccc1Cc1c[nH]c(Cl)n1 + O (water)", "type": "nitration of the aromatic ring with nitric acid", "reaction_enthalpy_ev": -1.295, "delta_g_ev": -1.203}
{"reaction": "Clc1ccc2cc(C3CC3)oc2c1 + [H][H] (hydrogen) → CCCc1cc2ccc(Cl)cc2o1", "type": "opening of the three-membered ring with hydrogen", "reaction_enthalpy_ev": -1.581, "delta_g_ev": -1.253}
{"reaction": "Clc1ccc2cc(C3CC3)oc2c1 + O[N+](=O)[O-] (nitric acid) → O=[N+]([O-])c1cc(Cl)cc2oc(C3CC3)cc12 + O (water)", "type": "nitration of the aromatic ring with nitric acid", "reaction_enthalpy_ev": -1.288, "delta_g_ev": -1.224}
{"reaction": "Clc1ccc2cc(C3CC3)oc2c1 + ClCl (chlorine) → Clc1ccc2cc(C3(Cl)CC3)oc2c1 + Cl (hydrogen chloride)", "type": "chlorination of a saturated carbon", "reaction_enthalpy_ev": -1.172, "delta_g_ev": -1.137}
{"reaction": "Clc1ccc2cc(C3CC3)oc2c1 + ClCl (chlorine) → Clc1ccc2cc(C3CC3)oc2c1Cl + Cl (hydrogen chloride)", "type": "chlorination of the aromatic ring", "reaction_enthalpy_ev": -1.124, "delta_g_ev": -1.100}